Bond dissociation enthalpies, computed (isolated molecules, 298.15 K, some bonds left out, machine-learned potential, ±0.02 eV):

**C#CCCCN=O**

| bond | radicals formed | bond dissociation enthalpy (eV) |
| --- | --- | --- |
| C-N | C#CCC[CH2] + [N]=O | 1.737 |
| C-C | C#CC[CH2] + [CH2]N=O | 2.642 |
| C-H | C#CCC[CH]N=O + hydrogen atom ([H]) | 3.002 |
| C-C | C#C[CH2] + [CH2]CN=O | 3.355 |
| C-H | C#C[CH]CCN=O + hydrogen atom ([H]) | 3.872 |
| C-H | C#CC[CH]CN=O + hydrogen atom ([H]) | 4.275 |
| C-C | [C]#C + [CH2]CCN=O | 5.429 |
| C-H | [C]#CCCCN=O + hydrogen atom ([H]) | 5.783 |

**NC(=O)c1cc(Cc2ccccc2)[nH]n1**

| bond | radicals formed | bond dissociation enthalpy (eV) |
| --- | --- | --- |
| C-H | NC(=O)c1cc([CH]c2ccccc2)[nH]n1 + hydrogen atom ([H]) | 3.585 |
| C-C | [CH2]c1cc(C(N)=O)n[nH]1 + phenyl radical ([c]1ccccc1) | 3.969 |
| C-C | NC(=O)c1c[c][nH]n1 + benzyl radical ([CH2]c1ccccc1) | 4.326 |
| C-N | amino radical ([NH2]) + O=[C]c1cc(Cc2ccccc2)[nH]n1 | 4.428 |
| N-H | NC(=O)C1=N[N]C(Cc2ccccc2)=C1 + hydrogen atom ([H]) | 4.613 |
| C-C | N[C]=O + [c]1cc(Cc2ccccc2)[nH]n1 | 4.712 |
| C-H | NC(=O)c1cc(Cc2[c]cccc2)[nH]n1 + hydrogen atom ([H]) | 4.888 |
| C-H | NC(=O)c1cc(Cc2c[c]ccc2)[nH]n1 + hydrogen atom ([H]) | 4.893 |
| C-H | NC(=O)c1cc(Cc2cc[c]cc2)[nH]n1 + hydrogen atom ([H]) | 4.905 |
| N-H | [NH]C(=O)c1cc(Cc2ccccc2)[nH]n1 + hydrogen atom ([H]) | 4.985 |
| C-H | NC(=O)c1[c]c(Cc2ccccc2)[nH]n1 + hydrogen atom ([H]) | 5.294 |

**CC(=O)Oc1cc(-c2ccccc2)c(CO)o1**

| bond | radicals formed | bond dissociation enthalpy (eV) |
| --- | --- | --- |
| C-O | acetyl radical (C[C]=O) + [O]c1cc(-c2ccccc2)c(CO)o1 | 2.380 |
| C-O | [CH2]c1oc(OC(C)=O)cc1-c1ccccc1 + hydroxyl radical ([OH]) | 3.306 |
| C-H | CC(=O)Oc1cc(-c2ccccc2)c([CH]O)o1 + hydrogen atom ([H]) | 3.477 |
| C-C | methyl radical ([CH3]) + O=[C]Oc1cc(-c2ccccc2)c(CO)o1 | 4.146 |
| C-H | [CH2]C(=O)Oc1cc(-c2ccccc2)c(CO)o1 + hydrogen atom ([H]) | 4.248 |
| C-O | CC([O])=O + OCc1o[c]cc1-c1ccccc1 | 4.600 |
| O-H | CC(=O)Oc1cc(-c2ccccc2)c(C[O])o1 + hydrogen atom ([H]) | 4.629 |
| C-C | CC(=O)Oc1cc(-c2ccccc2)[c]o1 + [CH2]O | 4.745 |
| C-H | CC(=O)Oc1cc(-c2c[c]ccc2)c(CO)o1 + hydrogen atom ([H]) | 4.884 |
| C-H | CC(=O)Oc1cc(-c2[c]cccc2)c(CO)o1 + hydrogen atom ([H]) | 4.893 |
| C-H | CC(=O)Oc1cc(-c2cc[c]cc2)c(CO)o1 + hydrogen atom ([H]) | 4.895 |
| C-H | CC(=O)Oc1[c]c(-c2ccccc2)c(CO)o1 + hydrogen atom ([H]) | 5.244 |
| C-C | CC(=O)Oc1c[c]c(CO)o1 + phenyl radical ([c]1ccccc1) | 5.465 |

**NC1CCC1Cl**

| bond | radicals formed | bond dissociation enthalpy (eV) |
| --- | --- | --- |
| C-Cl | NC1[CH]CC1 + chlorine atom ([Cl]) | 3.842 |
| C-N | amino radical ([NH2]) + ClC1[CH]CC1 | 3.886 |
| C-H | N[C]1CCC1Cl + hydrogen atom ([H]) | 3.984 |
| C-H | NC1CC[C]1Cl + hydrogen atom ([H]) | 4.252 |
| N-H | [NH]C1CCC1Cl + hydrogen atom ([H]) | 4.370 |
| C-H | NC1C[CH]C1Cl + hydrogen atom ([H]) | 4.394 |
| C-H | NC1[CH]CC1Cl + hydrogen atom ([H]) | 4.398 |

**C=CC1CCC(OC(C)=O)CC1N(C)C**

| bond | radicals formed | bond dissociation enthalpy (eV) |
| --- | --- | --- |
| C-N | C=CC1CCC(OC(C)=O)CC1[N]C + methyl radical ([CH3]) | 3.322 |
| C-N | C=CC1[CH]CC(OC(C)=O)CC1 + C[N]C | 3.368 |
| C-H | C=C[C]1CCC(OC(C)=O)CC1N(C)C + hydrogen atom ([H]) | 3.556 |
| C-O | C=CC1CC[CH]CC1N(C)C + CC([O])=O | 3.936 |
| C-H | [CH2]N(C)C1CC(OC(C)=O)CCC1C=C + hydrogen atom ([H]) | 4.005 |
| C-C | C=CC1CCC(O[C]=O)CC1N(C)C + methyl radical ([CH3]) | 4.062 |
| C-H | C=CC1CCC(OC(C)=O)C[C]1N(C)C + hydrogen atom ([H]) | 4.064 |
| C-H | [CH2]C(=O)OC1CCC(C=C)C(N(C)C)C1 + hydrogen atom ([H]) | 4.269 |
| C-C | vinyl radical ([CH]=C) + CC(=O)OC1CC[CH]C(N(C)C)C1 | 4.294 |
| C-H | C=CC1CC[C](OC(C)=O)CC1N(C)C + hydrogen atom ([H]) | 4.312 |
| C-H | C=CC1[CH]CC(OC(C)=O)CC1N(C)C + hydrogen atom ([H]) | 4.318 |
| C-H | C=CC1CCC(OC(C)=O)[CH]C1N(C)C + hydrogen atom ([H]) | 4.364 |
| C-H | C=CC1C[CH]C(OC(C)=O)CC1N(C)C + hydrogen atom ([H]) | 4.367 |
| C-O | C=CC1CCC([O])CC1N(C)C + acetyl radical (C[C]=O) | 4.380 |
| C-H | C=[C]C1CCC(OC(C)=O)CC1N(C)C + hydrogen atom ([H]) | 4.709 |
| C-H | [CH]=CC1CCC(OC(C)=O)CC1N(C)C + hydrogen atom ([H]) | 4.811 |

**CC(=O)C(O)N(C)C**

| bond | radicals formed | bond dissociation enthalpy (eV) |
| --- | --- | --- |
| C-N | CC(=O)[CH]O + C[N]C | 2.865 |
| C-H | CC(=O)[C](O)N(C)C + hydrogen atom ([H]) | 3.387 |
| C-N | C[N]C(O)C(C)=O + methyl radical ([CH3]) | 3.489 |
| C-C | acetyl radical (C[C]=O) + CN(C)[CH]O | 3.491 |
| C-O | CC(=O)[CH]N(C)C + hydroxyl radical ([OH]) | 3.504 |
| C-C | methyl radical ([CH3]) + CN(C)C(O)[C]=O | 3.841 |
| C-H | [CH2]N(C)C(O)C(C)=O + hydrogen atom ([H]) | 4.096 |
| C-H | [CH2]C(=O)C(O)N(C)C + hydrogen atom ([H]) | 4.160 |